Calculated geometry and vibrations of NCCN[C@@H]1NC[C@@H](Oc2nnno2)N1, C6H13N7O2 (gas phase, Å, at the energy minimum)

Vibrational wavenumbers, cm⁻¹: 19, 36, 57, 72, 115, 125, 147, 186, 249, 266, 271, 322, 334, 365, 426, 482, 572, 580, 638, 659, 676, 748, 761, 761, 786, 808, 829, 842, 850, 898, 921, 938, 1000, 1006, 1017, 1044, 1052, 1080, 1099, 1118, 1133, 1146, 1168, 1196, 1237, 1261, 1291, 1312, 1338, 1348, 1362, 1391, 1400, 1410, 1414, 1434, 1440, 1452, 1482, 1494, 1514, 1515, 1529, 1621, 1659, 2996, 2998, 3037, 3072, 3081, 3107, 3118, 3140, 3498, 3513, 3531, 3584, 3593
Zero-point energy: 6.259 eV
Entropy at 298.15 K (vibrations below 60 cm^-1 counted as 60): 496.0 J/(mol K)
Rotational constants (GHz): 1.666, 0.262, 0.247

28
C6H13N7O2
H 0.0541 2.2991 1.9256
H -0.3937 1.1479 -0.1196
H -0.8556 -1.1313 4.0932
N 1.3479 1.0212 -4.9420
C -0.6084 0.6738 3.1589
N -0.8371 -0.8112 0.4943
H 0.6164 -0.4932 4.3146
N 0.9101 -0.3409 -0.9107
C 0.4665 1.3740 2.3320
N 0.2679 1.4395 -5.4026
O -0.7869 -0.2748 -2.6614
H 0.5568 -1.8161 -2.3333
C -0.1026 0.2897 -3.6084
H 1.2939 1.6593 2.9854
H -0.7510 -2.6941 -0.4827
C 0.0486 -1.0984 -1.6974
N 1.1928 0.2847 -3.7981
H -1.9661 -1.5878 -1.1327
H 1.5004 -0.2250 1.5823
O -0.7705 0.9676 -4.5230
C -0.9687 -1.6508 -0.7027
N -0.1157 -0.6240 3.6272
H -1.4820 0.4888 2.5364
C 0.1450 0.2431 0.1856
H -0.4568 -1.3485 1.2644
H 1.5657 0.2552 -1.3933
N 1.0374 0.6066 1.2371
H -0.9082 1.3456 3.9708